## Computed geometry (isolated molecules, Å, at the energy minimum)

28
C14H13F
H 1.2340 2.4696 2.6262
C -0.9892 1.3303 0.3039
C -1.2876 -1.1280 0.0696
H 2.4091 -4.2639 -1.4693
H -2.1483 0.3616 -1.1691
C -0.1077 0.1557 -1.7046
C -1.9263 2.3534 0.4123
C 1.9431 -2.4589 -0.4899
H 0.0168 1.0599 -2.2887
H -2.4608 4.2085 1.3932
C 0.6923 -0.8869 -1.9269
C 0.1516 1.3775 1.1064
C 0.3565 2.4205 1.9991
H 3.6454 -3.6730 -0.2287
C -0.5998 3.4187 2.0782
F -0.4083 4.4318 2.9407
H 2.2604 -1.7247 0.2438
C -1.7409 3.4092 1.3012
H -2.0567 -1.1956 0.8300
C -1.1924 0.1789 -0.6655
H -0.6127 -3.0745 0.4310
H 0.8857 0.5860 1.0296
H -2.8152 2.3301 -0.2048
C 0.6238 -2.1795 -1.1640
C -0.4865 -2.1698 -0.1516
H 0.4475 -2.9978 -1.8716
C 2.7069 -3.5203 -0.7414
H 1.4593 -0.8190 -2.6891

Structure: C=C[C@@H]1C=C[C@H](c2ccc(F)cc2)C=C1

25
C12H12O
C 1.2822 -0.7910 -0.1945
C 1.3744 -2.2575 1.9734
C 0.8564 1.6097 -0.7479
H -1.8584 1.3718 -0.1285
H -3.2570 3.0810 -1.1783
C -2.3428 2.7444 -1.6451
H 0.5725 -2.9666 3.9616
C 0.8402 -1.3439 1.1231
H 2.2219 -1.3057 -0.4197
H -1.1192 -0.4760 -2.6914
C 1.5516 0.6852 -0.0884
H -0.1329 1.8194 -2.6192
H -2.0719 3.1929 -2.5923
C -0.5272 -1.4787 2.8256
H 1.0885 2.6582 -0.6053
C 0.4786 -2.3457 3.0889
C -1.5767 1.8137 -1.0787
O -0.3263 -0.8577 1.6322
H 2.3451 0.9826 0.5861
C -0.2883 1.2973 -1.6693
C 0.2864 -1.1062 -1.2767
H -1.4174 -1.1974 3.3564
H 0.1313 -2.1548 -1.4990
H 2.2921 -2.7983 1.8226
C -0.4032 -0.1768 -1.9355

Structure: C=C[C@@H]1C=C[C@H](c2ccco2)C=C1

25
C12H12O
C -0.9627 -0.9281 -1.0978
H -2.2648 1.1880 -2.4053
H -4.6702 -0.0778 -0.9830
H -1.3790 -1.7798 -1.6223
C -2.7998 0.6266 -1.6464
H -1.9156 1.8952 0.6823
H 2.2815 -1.8085 3.4355
H -4.6844 0.9076 -2.5468
H 4.6758 -0.8977 2.4894
H 1.0071 -1.5526 -1.4335
C 3.6983 -0.7638 2.0620
C -1.2683 1.1637 0.2138
O 1.4884 -0.8776 1.7675
C 2.0064 -0.1625 0.7303
C -1.9496 0.0569 -0.5392
H 0.4699 2.1269 0.8727
H 4.0168 0.4480 0.1841
C 0.3594 -0.7993 -1.0017
C 2.5317 -1.2329 2.5640
C 0.0529 1.2980 0.3136
C -4.1207 0.4785 -1.7314
C 1.0406 0.3399 -0.2941
H -2.6236 -0.4709 0.1448
H 1.6560 0.8844 -1.0191
C 3.3540 -0.0622 0.8608

Structure: C=C[C@@H]1C=C[C@@H](c2ccco2)C=C1

28
C12H16
H -2.1121 1.6290 0.9485
H -1.3887 -1.7192 -1.7681
H -0.7010 -2.3465 0.5873
H -1.6244 2.9531 2.9290
H -1.6489 0.6519 -2.0272
H 2.5802 -1.1560 -0.9119
H 1.5652 -1.4027 -2.3184
C -0.8896 -1.0480 -1.0787
C -1.0492 3.6222 2.3022
C 1.0205 -3.9000 -0.3880
H -0.6034 4.4864 2.7731
H 1.1582 -1.0556 1.7218
C 2.0395 -1.9144 -1.4798
C -0.0545 -1.6932 -0.0087
C -1.0282 0.2695 -1.2242
C -0.9025 3.3869 0.9993
C -0.3992 1.2879 -0.3228
C 0.4194 0.6479 0.7575
C -1.4807 2.2126 0.2760
H -0.3137 4.0764 0.4017
H 0.2585 1.9268 -0.9272
H 0.8957 1.3156 1.4654
H 1.7770 -4.5411 -0.8197
H 0.2703 -4.3648 0.2380
C 1.0123 -2.5855 -0.6186
H -2.1136 2.5666 -0.5428
C 0.5588 -0.6696 0.9052
H 2.7543 -2.6362 -1.8686

Structure: C=CC[C@@H]1C=C[C@@H](C(=C)C)C=C1

24
C10H12O2
H -2.0250 -1.9716 -0.2917
C -0.6219 1.6327 0.2657
C 2.5520 -0.7173 -1.2994
H 3.3682 -0.7881 -0.5950
C -1.5682 -0.5160 1.1323
H -1.7062 1.3973 2.0771
O 0.8310 -0.3608 2.5668
C -0.6525 1.1364 -0.9694
C -1.6006 -0.9908 -0.1104
H -1.9575 -1.1089 1.9494
C 0.1499 -1.0480 -1.9025
H -0.3569 1.7690 -1.7984
H 0.4499 -0.5768 -2.8409
H 1.1383 -1.5123 0.0174
C -0.9911 0.8215 1.4805
O 0.6110 1.8452 2.8910
H 1.4104 1.6710 3.4035
C 0.2370 0.6625 2.3584
H 2.7716 -0.3073 -2.2771
H -1.8157 -0.2424 -2.0775
H -0.3073 2.6527 0.4405
H -0.1959 -2.0576 -2.1430
C -1.0444 -0.2703 -1.3002
C 1.3240 -1.1203 -0.9770

Structure: C=CC[C@@H]1C=C[C@H](C(=O)O)C=C1